## Calculated conformers of CC(=O)O/C=N\OC(=O)CF (isolated molecules, atoms numbered as in the SMILES, hydrogens last, from a machine-learned potential, ±0.1 kcal/mol)

conformer  shape                                                                                          energy above the lowest (kcal/mol)
1          C1-C2-O4-C5 -180°; C2-O4-C5-N6 180°; C5-N6-O7-C8 -180°; N6-O7-C8-O9 180°; O7-C8-C10-F11 -180°  0.00
2          C1-C2-O4-C5 180°; C2-O4-C5-N6 179°; C5-N6-O7-C8 -180°; N6-O7-C8-O9 1°; O7-C8-C10-F11 -1°       0.64
3          C1-C2-O4-C5 -180°; C2-O4-C5-N6 -179°; C5-N6-O7-C8 180°; N6-O7-C8-O9 0°; O7-C8-C10-F11 -179°    0.81
4          C1-C2-O4-C5 179°; C2-O4-C5-N6 179°; C5-N6-O7-C8 175°; N6-O7-C8-O9 -2°; O7-C8-C10-F11 -2°       1.20